Geometry and vibrations of CCOC[C@@H](C)c1nonc1B(O)O, C7H13BN2O4 (calculated, isolated molecules, Å, at the energy minimum)

Vibrational wavenumbers, cm⁻¹: 19, 38, 56, 64, 100, 121, 139, 166, 184, 215, 235, 250, 272, 311, 347, 383, 452, 508, 555, 559, 589, 610, 640, 659, 678, 777, 826, 899, 906, 926, 939, 976, 1011, 1031, 1046, 1057, 1095, 1118, 1141, 1157, 1179, 1191, 1205, 1263, 1307, 1318, 1322, 1390, 1402, 1410, 1416, 1431, 1458, 1468, 1493, 1501, 1507, 1509, 1516, 1528, 1537, 1592, 2980, 2987, 3019, 3026, 3040, 3051, 3079, 3121, 3129, 3131, 3136, 3842, 3851
Zero-point energy: 570.6 kJ/mol
Entropy at 298.15 K (vibrations below 60 cm^-1 counted as 60): 514.5 J/(mol K)
Rotational constants (GHz): 0.977, 0.385, 0.357

27
CCOC[C@@H](C)c1nonc1B(O)O
C -0.744 -0.117 -0.729
B -0.008 -3.356 0.144
H 1.501 -4.546 0.375
C 0.693 3.067 2.458
C 0.881 -2.157 -0.329
H -0.087 2.763 3.153
O 2.689 -1.153 -0.884
H -1.804 -3.967 0.512
C -0.601 1.376 -0.507
H -0.668 3.577 0.863
H 1.564 2.434 2.617
H -1.576 1.860 -0.648
H 0.098 1.800 -1.236
H -1.349 -0.525 0.081
O -1.350 -3.176 0.210
O 0.545 -4.549 0.472
H -2.427 0.042 -2.077
H -1.550 -1.482 -2.208
H 0.968 4.099 2.672
O -0.134 1.587 0.803
H -0.856 -0.006 -2.890
H 0.987 3.245 0.328
N 1.700 -0.210 -1.015
C 0.208 2.939 1.035
C 0.588 -0.801 -0.680
N 2.170 -2.336 -0.462
C -1.436 -0.409 -2.060